Geometry (calculated, isolated molecules, Å, at the energy minimum)

24
C8H14OS
H -2.00 -0.70 0.56
H -2.80 1.60 0.09
H -0.36 -2.56 0.21
C 1.14 1.34 0.51
H -2.22 -0.38 -1.15
H 0.11 3.19 0.92
O -1.19 1.63 1.31
C 0.83 -0.15 0.52
H 0.41 2.19 2.35
H 1.77 -3.35 -0.60
C -1.60 -0.14 -0.28
C -1.74 1.34 0.04
H -1.28 1.97 -0.74
S 2.34 -1.13 0.17
H 0.17 -0.10 -1.50
C 0.12 2.16 1.30
H 0.45 -0.45 1.50
H 1.78 -2.18 -1.93
C -0.17 -0.57 -0.56
H 1.20 1.67 -0.53
C 1.48 -2.34 -0.90
C -0.01 -2.08 -0.71
H 2.13 1.53 0.95
H -0.59 -2.47 -1.54
SMILES: C1C[C@@H]2CCS[C@H]2CCO1

16
C5H8FNO
H -1.04 0.92 -1.42
C -0.79 0.06 -0.81
C -0.94 1.39 1.34
C 0.82 -0.26 0.88
O 1.39 -0.16 1.94
C 1.17 -1.22 -0.25
H -1.05 2.35 0.83
H 0.87 -2.22 0.05
H -1.92 1.03 1.63
H -0.33 1.52 2.23
F 1.14 0.16 -2.18
C 0.36 -0.72 -1.43
H -1.68 -0.57 -0.70
H 0.02 -1.50 -2.11
N -0.26 0.45 0.48
H 2.24 -1.23 -0.46
SMILES: CN1C[C@@H](F)CC1=O

27
C11H13NO2
H 0.06 1.36 -1.49
H 2.32 2.26 -1.13
H -1.98 -0.76 2.98
H -2.79 1.69 0.13
H 4.51 1.84 -0.22
C -3.23 0.68 1.96
C 0.86 0.69 -1.21
C -3.65 1.28 0.65
H 3.72 -1.66 -0.15
H -0.80 -1.70 1.14
C 1.64 -1.50 -0.65
C 2.13 1.20 -0.99
C 0.59 -0.67 -1.04
C 3.18 0.36 -0.61
O -1.74 -0.61 -0.33
H -1.18 -0.95 -2.22
C 2.92 -1.00 -0.44
H -0.81 -2.28 -1.12
H 1.45 -2.56 -0.51
N 4.47 0.87 -0.45
H 5.06 0.32 0.14
H -4.07 0.51 -0.00
O -3.72 1.06 3.01
C -1.55 -0.93 0.96
C -2.21 -0.39 1.99
C -0.79 -1.20 -1.24
H -4.39 2.05 0.84
SMILES: CC(=O)/C=C\OCc1ccc(N)cc1

29
C11H13NO4
O -0.17 -0.99 3.88
C -1.25 -0.21 1.77
H 2.37 -1.19 0.37
H 0.82 1.73 -4.60
H 2.38 2.52 -4.93
H -1.17 0.88 1.74
O -3.58 0.05 1.26
C 1.68 2.24 -4.15
H 0.56 -1.10 1.86
H 3.45 -0.18 -1.61
H -0.20 1.84 -2.55
C 0.38 1.18 -1.93
C -2.57 -0.58 1.10
C 0.47 -0.24 0.03
O -2.52 -1.68 0.35
H -1.58 -1.96 0.35
C -1.14 -2.02 3.64
C 1.70 0.89 -2.22
H -1.27 0.86 -0.61
H 1.33 3.14 -3.64
O 2.39 1.39 -3.28
C 2.41 0.04 -1.37
C 1.81 -0.52 -0.27
H -1.63 -2.40 4.52
C -1.38 -0.65 3.22
H -0.84 -2.76 2.90
H -2.07 -0.04 3.80
N -0.13 -0.87 1.15
C -0.24 0.62 -0.80
SMILES: COc1ccc(N[C@@H](C(=O)O)[C@H]2CO2)cc1

24
C8H14ClP
C -0.27 0.70 2.54
H -1.10 0.19 2.07
H -0.79 -1.10 -3.66
C -0.72 -0.66 -2.67
H -0.57 -1.00 0.35
H 2.18 0.29 0.01
C 1.04 0.72 1.81
C 0.20 1.98 1.92
H 0.58 2.75 2.57
P 0.72 -1.39 -1.78
H -0.24 0.62 3.62
C 0.06 -3.10 -1.57
H -0.94 -3.10 -1.13
H 0.73 -3.67 -0.93
H 1.93 0.74 2.44
C 1.24 0.06 0.50
C 0.38 -0.74 -0.12
H -0.91 1.67 0.11
H -0.57 0.41 -2.78
H 0.02 -3.59 -2.54
H -1.66 -0.84 -2.14
H -1.35 3.14 1.00
C -0.53 2.49 0.72
Cl 0.55 3.45 -0.34
SMILES: CP(C)/C=C/[C@@H]1C[C@@H]1CCl